A relaxed molecule, calculated positions (Å). Atoms in the order of the SMILES, hydrogens last

F/N=C\C=C/C(F)(F)F

Angles: F1–N2–C3 110°, N2–C3–C4 127°, C3–C4–C5 124°, C4–C5–C6 124°, C5–C6–F7 112°, C5–C6–F8 112°, C5–C6–F9 111°, F7–C6–F8 107°, F7–C6–F9 107°, F8–C6–F9 108°

{"atoms": ["F", "N", "C", "C", "C", "C", "F", "F", "F", "H", "H", "H"],
 "positions": [[-0.089, 0.411, 3.23], [-1.001, -0.328, 2.455], [-0.669, -0.272, 1.22], [0.468, 0.44, 0.655], [0.768, 0.447, -0.648], [-0.019, -0.282, -1.697], [-0.065, -1.601, -1.466], [-1.287, 0.142, -1.764], [0.528, -0.105, -2.899], [-1.348, -0.832, 0.591], [1.092, 0.989, 1.342], [1.622, 0.993, -1.019]]}